## Computed conformers (gas phase, atoms numbered as in the SMILES, hydrogens last, ±0.1 kcal/mol)

### CC(C)[C@]1(O)CN[C@H](S(N)(=O)=O)C1

conformer: shape, ΔE (kcal/mol)
1: C1-C2-C4-O5 -60°; C2-C4-O5-H21 -166°; N7-C8-S9-N10 57°; C8-S9-N10-H26 106°, 0.00
2: C1-C2-C4-O5 -60°; C2-C4-O5-H21 -166°; N7-C8-S9-N10 172°; C8-S9-N10-H26 -113°, 0.01
3: C1-C2-C4-O5 -60°; C2-C4-O5-H21 -165°; N7-C8-S9-N10 -66°; C8-S9-N10-H26 -115°, 0.71
4: C1-C2-C4-O5 56°; C2-C4-O5-H21 -168°; N7-C8-S9-N10 172°; C8-S9-N10-H26 -112°, 1.30
5: C1-C2-C4-O5 173°; C2-C4-O5-H21 -165°; N7-C8-S9-N10 -66°; C8-S9-N10-H26 121°; hydrogen bond O5-H···N7 2.27 Å, 1.67

### CC(C)[C@]1(O)CN[C@@H](S(N)(=O)=O)C1

1: C1-C2-C4-O5 58°; C2-C4-O5-H21 -179°; N7-C8-S9-N10 -56°; C8-S9-N10-H26 -110°; hydrogen bond O5-H···O11 1.95 Å, 0.00
2: C1-C2-C4-O5 -59°; C2-C4-O5-H21 -179°; N7-C8-S9-N10 -170°; C8-S9-N10-H26 -120°; hydrogen bond O5-H···O12 2.03 Å, 0.01
3: C1-C2-C4-O5 58°; C2-C4-O5-H21 179°; N7-C8-S9-N10 -172°; C8-S9-N10-H26 113°; hydrogen bond O5-H···O11 1.94 Å, 0.01
4: C1-C2-C4-O5 169°; C2-C4-O5-H21 164°; N7-C8-S9-N10 -54°; C8-S9-N10-H26 101°; hydrogen bond O5-H···O12 1.96 Å, 0.79
5: C1-C2-C4-O5 176°; C2-C4-O5-H21 -180°; N7-C8-S9-N10 -52°; C8-S9-N10-H26 -76°; hydrogen bond O5-H···O11 2.04 Å, 1.01

### CC#C[C@@H]1CC[C@@H]([C@H]2CO2)CC1

1: C6-C7-C8-C9 -143°; C3 on C4 equatorial; C8 on C7 equatorial, 0.00
2: C6-C7-C8-C9 -18°; C3 on C4 equatorial; C8 on C7 equatorial, 0.74
3: C6-C7-C8-C9 -145°, 6.20
4: C6-C7-C8-C9 -22°, 6.31
5: C6-C7-C8-C9 -140°, 6.43